Isomers, computed (isolated molecules, 298.15 K)

C8H17N (±0.19 kcal/mol):

| isomer | relative enthalpy (kcal/mol) |
| --- | --- |
| CC(C)[C@H]1CCN[C@H]1C | 1.0 |
| CC(C)[C@H]1CCN[C@@H]1C | 0.0 |

C8H15N3S (±0.2 kcal/mol):

| isomer | relative enthalpy (kcal/mol) |
| --- | --- |
| C1C[C@H]2CN[C@H]3SCN[C@@H]3[C@@H]2N1 | 12.2 |
| C1C[C@H]2CN[C@H]3SCN[C@H]3[C@@H]2N1 | 1.5 |
| C1C[C@H]2CN[C@H]3SCN[C@H]3[C@H]2N1 | 0.1 |
| C1C[C@H]2CN[C@H]3SCN[C@@H]3[C@H]2N1 | 0.0 |

C11H15N (±0.5 kcal/mol):

| isomer | relative enthalpy (kcal/mol) |
| --- | --- |
| CC(C)c1cnccc1C1CC1 | 9.5 |
| CC(C)c1ccncc1C1CC1 | 9.1 |
| CC(C)c1cncc(C2CC2)c1 | 8.0 |
| C=Cc1ccncc1C(C)(C)C | 4.9 |
| C=Cc1cnccc1C(C)(C)C | 4.1 |
| C=Cc1cncc(C(C)(C)C)c1 | 0.0 |

C7H10O4 (±0.2 kcal/mol):

| isomer | relative enthalpy (kcal/mol) |
| --- | --- |
| O=C(O)CC(=O)/C=C\CCO | 1.7 |
| O=C(O)CC(=O)/C=C/CCO | 0.0 |